Calculated proton affinities (isolated molecules, 298.15 K, ±0.5 kcal/mol):

NCc1ccc(C(=O)O)cc1

ion formed: atom | proton affinity (kcal/mol)
- [NH3+]Cc1ccc(C(=O)O)cc1: N | 216.8
- NCc1ccc(C(O)=[OH+])cc1: O | 201.8

Nc1cscc1[N+](=O)[O-]

- [NH3+]c1cscc1[N+](=O)[O-]: N | 204.9

C=C(C)c1ccc(C#N)cc1

- C=C(C)c1ccc(C#[NH+])cc1: N | 197.4

CC(=O)Nc1cccc(C=CCC(N)=O)c1

- CC(=[OH+])Nc1cccc(C=CCC(N)=O)c1: O | 230.6
- CC(=O)Nc1cccc(C=CCC(N)=[OH+])c1: O | 228.7

COOC(=O)CC(=O)O

- COOC(=[OH+])CC(=O)O: O | 201.8
- COOC(=O)CC(O)=[OH+]: O | 200.5

CC(=O)c1cncc(C(=O)O)c1

- CC(=O)c1c[nH+]cc(C(=O)O)c1: N | 216.1
- CC(=[OH+])c1cncc(C(=O)O)c1: O | 196.5
- CC(=O)c1cncc(C(O)=[OH+])c1: O | 190.4